Calculated enthalpies of isomers (gas phase, 298.15 K, machine-learned potential, ±0.01 eV)

C10H12O:

isomer,relative enthalpy (eV)
C#CC[C@@H](/C=C/C=C)OC=C,0.000
C#CC[C@@H](/C=C\C=C)OC=C,0.075

C8H15BrN6O2:

isomer,relative enthalpy (eV)
CCOC[C@@](C)(Nc1nn[nH]n1)[C@H](Br)C(N)=O,0.000
CCOC[C@@](C)(Nc1nn[nH]n1)[C@@H](Br)C(N)=O,0.060

C7H8ClNO2:

isomer,relative enthalpy (eV)
N#CC/C=C/C(=O)OCCCl,0.000
N#CC/C=C\C(=O)OCCCl,0.071

C10H22N2S2:

isomer,relative enthalpy (eV)
CCN[C@]1(S)CC[C@H](SCNC)CC1,0.000
CCN[C@]1(S)CC[C@@H](SCNC)CC1,0.000

C5H6F3NO2S:

isomer,relative enthalpy (eV)
CS(=O)(=O)/C=C/C=N/C(F)(F)F,0.000
CS(=O)(=O)/C=C\C=N\C(F)(F)F,0.081
CS(=O)(=O)/C=C/C=N\C(F)(F)F,0.159
CS(=O)(=O)/C=C\C=N/C(F)(F)F,0.280

C7H13N2O3P:

isomer,relative enthalpy (eV)
CC(=O)NCC(=O)O/N=C/P(C)C,0.000
CC(=O)NCC(=O)O/N=C\P(C)C,0.028